Bonds broken and formed (computed, isolated molecules, 298.15 K, bond dissociation enthalpies in kcal/mol, from a machine-learned potential, ±0.5 kcal/mol):

C=CC1COC(C(C)C)C1 + hydrogen peroxide, OO → 2-propanol, CC(C)O + C=CC1COC(O)C1: ΔH -59.7 kcal/mol
  broken: C-C in C=CC1COC(C(C)C)C1 84.4, O-O in hydrogen peroxide, OO 50.1
  formed: C-O in 2-propanol, CC(C)O 95.4, C-O in C=CC1COC(O)C1 98.8

C=CC1COC(C2CC2)C1 + hydrogen bromide, Br → C=CBr + C1COC(C2CC2)C1: ΔH 8.3 kcal/mol
  broken: C-C in C=CC1COC(C2CC2)C1 98.8, Br-H in hydrogen bromide, Br 87.2
  formed: C-Br in C=CBr 79.8, C-H in C1COC(C2CC2)C1 97.9